Computed enthalpies of isomers of C10H15ClN6O (isolated molecules, 298.15 K, ±0.3 kcal/mol):

| isomer | enthalpy above the lowest of these (kcal/mol) |
| --- | --- |
| N#C[C@@]1(Cl)CCNCC[C@@H]1N[C@@H](O)c1cnn[nH]1 | 0.0 |
| N#C[C@@]1(Cl)CCNCC[C@@H]1N[C@H](O)c1cnn[nH]1 | 0.2 |
| N#C[C@@]1(Cl)CCNCC[C@H]1N[C@@H](O)c1cnn[nH]1 | 1.7 |
| N#C[C@@]1(Cl)CCNCC[C@H]1N[C@H](O)c1cnn[nH]1 | 2.6 |